**Deprotonation enthalpies of CC(C)(CBr)C(=O)O, calculated (gas phase, 298.15 K, machine-learned potential, ±1.9 kJ/mol)**

{"ion_formed": "CC(C)(CBr)C(=O)[O-]", "atom": "O", "deprotonation_enthalpy_kj_per_mol": 1403}